# Calculated bonds broken and formed (isolated molecules, 298.15 K, bond dissociation enthalpies in kJ/mol, from a machine-learned potential, ±2 kJ/mol)

C#CC=CC1CC1C#C + chloromethane, CCl -> C#CC=CC1CC1C#CC + hydrogen chloride, Cl
Broken: C-H in C#CC=CC1CC1C#C 554.8, C-Cl in chloromethane, CCl 349.7
Formed: C-C in C#CC=CC1CC1C#CC 522.0, H-Cl in hydrogen chloride, Cl 431.1
ΔH = 904.5 - 953.1 = -48.6 kJ/mol